Calculated conformers (isolated molecules, atoms numbered as in the SMILES, hydrogens last, from a machine-learned potential, ±0.004 eV)

O=CC/C=C\OC(F)(F)F

conformer	shape	relative energy (eV)
1	O1-C2-C3-C4 -4°; C2-C3-C4-C5 -150°; C4-C5-O6-C7 172°; C5-O6-C7-F8 -180°	0.000
2	O1-C2-C3-C4 -120°; C2-C3-C4-C5 -104°; C4-C5-O6-C7 -171°; C5-O6-C7-F8 -61°	0.024
3	O1-C2-C3-C4 135°; C2-C3-C4-C5 -116°; C4-C5-O6-C7 172°; C5-O6-C7-F8 -180°	0.061
4	O1-C2-C3-C4 151°; C2-C3-C4-C5 -55°; C4-C5-O6-C7 171°; C5-O6-C7-F8 -60°	0.073
5	O1-C2-C3-C4 0°; C2-C3-C4-C5 -180°; C4-C5-O6-C7 13°; C5-O6-C7-F8 53°	0.194

15
O=CC/C=C\OC(F)(F)F conformer 1, 0.000 eV
O 0.7986 3.3226 0.4067
C 1.4466 2.3674 0.7548
C 1.2173 0.9593 0.2732
C 0.0313 0.8277 -0.6221
C -0.7159 -0.2624 -0.7115
O -0.3963 -1.3814 0.0496
C -1.2981 -2.3807 0.0208
F -0.8516 -3.3541 0.7878
F -1.4817 -2.8576 -1.2115
F -2.4926 -1.9950 0.4696
H 2.2841 2.4857 1.4639
H 1.1405 0.3051 1.1441
H 2.1381 0.6526 -0.2369
H -0.2457 1.6740 -1.2320
H -1.5745 -0.3630 -1.3564

15
O=CC/C=C\OC(F)(F)F conformer 2, 0.024 eV
O 3.0669 -0.8065 -2.0086
C 2.0111 -0.3976 -1.5967
C 1.7036 -0.1661 -0.1350
C 0.5430 -1.0148 0.2849
C -0.6895 -0.5663 0.4862
O -0.9719 0.7821 0.3231
C -2.1977 1.1734 0.7273
F -3.1683 0.5564 0.0524
F -2.4027 0.9242 2.0201
F -2.2970 2.4696 0.5223
H 1.1794 -0.1765 -2.2896
H 1.4539 0.8882 -0.0065
H 2.5950 -0.3985 0.4438
H 0.6962 -2.0780 0.4036
H -1.5221 -1.1898 0.7727

15
O=CC/C=C\OC(F)(F)F conformer 3, 0.061 eV
O -3.1003 -1.2976 -0.3773
C -2.1837 -1.4742 0.3836
C -0.7335 -1.5172 -0.0378
C 0.1213 -0.7128 0.8904
C 0.8074 0.3684 0.5448
O 0.7969 0.8091 -0.7687
C 1.3820 2.0038 -0.9857
F 1.2797 2.2792 -2.2680
F 0.8036 2.9799 -0.2869
F 2.6734 1.9984 -0.6498
H -2.3704 -1.6231 1.4633
H -0.6575 -1.1762 -1.0664
H -0.4235 -2.5661 0.0029
H 0.1888 -1.0115 1.9272
H 1.4158 0.9400 1.2283

15
O=CC/C=C\OC(F)(F)F conformer 4, 0.073 eV
O 1.0179 -2.7678 0.2103
C 0.9555 -1.6793 0.7198
C 1.7648 -0.4868 0.2492
C 1.0833 0.8237 0.5095
C -0.1395 1.1012 0.0754
O -0.8081 0.1550 -0.6864
C -2.1111 0.4088 -0.9295
F -2.8190 0.5022 0.1963
F -2.5892 -0.5783 -1.6536
F -2.2817 1.5530 -1.5931
H 0.3054 -1.4965 1.5945
H 1.9870 -0.6335 -0.8075
H 2.7137 -0.5229 0.7866
H 1.5824 1.5918 1.0802
H -0.6613 2.0293 0.2482

O=CC/C=C\Oc1ccccc1

conformer	shape	relative energy (eV)
1	O1-C2-C3-C4 -2°; C2-C3-C4-C5 -135°; C4-C5-O6-C7 150°; C5-O6-C7-C8 154°	0.000
2	O1-C2-C3-C4 -121°; C2-C3-C4-C5 -97°; C4-C5-O6-C7 -153°; C5-O6-C7-C8 30°	0.002
3	O1-C2-C3-C4 -120°; C2-C3-C4-C5 -99°; C4-C5-O6-C7 153°; C5-O6-C7-C8 -31°	0.012
4	O1-C2-C3-C4 -3°; C2-C3-C4-C5 -127°; C4-C5-O6-C7 -153°; C5-O6-C7-C8 -152°	0.014

O=CC/C=C\c1ccc(Cl)cc1

conformer	shape	relative energy (eV)
1	O1-C2-C3-C4 115°; C2-C3-C4-C5 -102°; C4-C5-C6-C7 -145°	0.000
2	O1-C2-C3-C4 10°; C2-C3-C4-C5 -104°; C4-C5-C6-C7 46°	0.016
3	O1-C2-C3-C4 -114°; C2-C3-C4-C5 -123°; C4-C5-C6-C7 -46°	0.049
4	O1-C2-C3-C4 152°; C2-C3-C4-C5 -43°; C4-C5-C6-C7 -36°	0.063

O=CC/C=C/c1ccc([N+](=O)[O-])cc1

conformer	shape	relative energy (eV)
1	O1-C2-C3-C4 4°; C2-C3-C4-C5 130°; C4-C5-C6-C7 -163°; C8-C9-N10-O11 -180°	0.000
2	O1-C2-C3-C4 116°; C2-C3-C4-C5 108°; C4-C5-C6-C7 13°; C8-C9-N10-O11 0°	0.021
3	O1-C2-C3-C4 -116°; C2-C3-C4-C5 24°; C4-C5-C6-C7 -7°; C8-C9-N10-O11 -180°	0.056
4	O1-C2-C3-C4 0°; C2-C3-C4-C5 -1°; C4-C5-C6-C7 -164°; C8-C9-N10-O11 1°	0.076